## Electron affinities of radicals, computed (gas phase, 298.15 K, ±1.9 kJ/mol)

| radical | anion | electron affinity (kJ/mol) |
| --- | --- | --- |
| COC(=O)[CH]CCCF | COC(=O)[CH-]CCCF | 177 |
| COCCC[CH]C(N)=O | COCCC[CH-]C(N)=O | 145 |
| COCCCCC([NH])=O | COCCCCC([NH-])=O | 271 |
| COCCCCC[O] | COCCCCC[O-] | 182 |
| COOCCCC[NH] | COOCCCC[NH-] | 92 |
| COOCCCC[O] | COOCCCC[O-] | 212 |
| CSCCC[CH]C#N | CSCCC[CH-]C#N | 154 |